# Calculated bonds broken and formed (gas phase, 298.15 K, bond dissociation enthalpies in kcal/mol, ±0.6 kcal/mol)

O=C(CC1CC1)c1cccc(S)c1 + S (hydrogen sulfide) -> O=C(S)CC1CC1 + Sc1ccccc1 (thiophenol); broken C-C in O=C(CC1CC1)c1cccc(S)c1 97.7, S-H in S (hydrogen sulfide) 90.9; formed C-S in O=C(S)CC1CC1 74.3, C-H in Sc1ccccc1 (thiophenol) 112.6; ΔH 188.6 - 186.9 = 1.7 kcal/mol

O=C(CC1CC1)c1cccc([N+](=O)[O-])c1 + CCl (chloromethane) -> CC(=O)c1cccc([N+](=O)[O-])c1 + ClCC1CC1 (chloromethylcyclopropane); broken C-C in O=C(CC1CC1)c1cccc([N+](=O)[O-])c1 82.5, C-Cl in CCl (chloromethane) 83.6; formed C-C in CC(=O)c1cccc([N+](=O)[O-])c1 86.3, C-Cl in ClCC1CC1 (chloromethylcyclopropane) 82.3; ΔH 166.1 - 168.6 = -2.5 kcal/mol

O=C(CCO)c1cccc([N+](=O)[O-])c1 + BrBr (bromine) -> OCBr + O=C(CBr)c1cccc([N+](=O)[O-])c1; broken C-C in O=C(CCO)c1cccc([N+](=O)[O-])c1 83.1, Br-Br in BrBr (bromine) 46.0; formed C-Br in OCBr 68.7, C-Br in O=C(CBr)c1cccc([N+](=O)[O-])c1 61.9; ΔH 129.1 - 130.6 = -1.5 kcal/mol